# Bond lengths and angles of O=[N+]([O-])OCc1ccncc1 (computed, gas phase, atoms numbered as in the SMILES, hydrogens last)

bond: length (Å)
- O1=N2: 1.204
- N2-O3: 1.196
- N2-O4: 1.412
- O4-C5: 1.436
- C5-C6: 1.501
- C6:C7: 1.390
- C7:C8: 1.389
- C8:N9: 1.336
- N9:C10: 1.334
- C10:C11: 1.390
- C11:C6: 1.388

angle: value (degrees)
- O1-N2-O3: 130.1
- O1-N2-O4: 117.3
- O3-N2-O4: 112.6
- N2-O4-C5: 112.8
- O4-C5-C6: 112.6
- C5-C6-C7: 121.0
- C5-C6-C11: 120.9
- C7-C6-C11: 118.0
- C6-C7-C8: 118.7
- C7-C8-N9: 123.9
- C8-N9-C10: 116.8
- N9-C10-C11: 123.8
- C10-C11-C6: 118.8